Conformers (computed, gas phase, atoms numbered as in the SMILES, hydrogens last, ±0.1 kcal/mol)

**CNc1c([C@H](O)[C@H]2CC[C@@H]3NC[C@H]3C2)ccc2ccc(CN)cc12**

{"conformer": "1", "shape": "C1-N2-C3-C4 -102°; C3-C4-C5-O6 26°; C4-C5-O6-H30 -37°; C4-C5-C7-C8 65°; C19-C20-C21-N22 -159°; C5 on C7 equatorial; N11 on C10 equatorial; C12 on C13 equatorial", "delta_e_kcal_per_mol": 0.00}
{"conformer": "2", "shape": "C1-N2-C3-C4 102°; C3-C4-C5-O6 11°; C4-C5-O6-H30 -6°; C4-C5-C7-C8 65°; C19-C20-C21-N22 162°; C5 on C7 equatorial; N11 on C10 equatorial; C12 on C13 equatorial", "delta_e_kcal_per_mol": 0.33}
{"conformer": "3", "shape": "C1-N2-C3-C4 99°; C3-C4-C5-O6 -134°; C4-C5-O6-H30 48°; C4-C5-C7-C8 178°; C19-C20-C21-N22 -71°; C5 on C7 equatorial; N11 on C10 equatorial; C12 on C13 equatorial", "delta_e_kcal_per_mol": 0.85}
{"conformer": "4", "shape": "C1-N2-C3-C4 102°; C3-C4-C5-O6 -155°; C4-C5-O6-H30 55°; C4-C5-C7-C8 62°; C19-C20-C21-N22 -53°; C5 on C7 equatorial; N11 on C10 equatorial; C12 on C13 equatorial", "delta_e_kcal_per_mol": 1.09}
{"conformer": "5", "shape": "C1-N2-C3-C4 -92°; C3-C4-C5-O6 -113°; C4-C5-O6-H30 55°; C4-C5-C7-C8 178°; C19-C20-C21-N22 -75°; C5 on C7 equatorial; N11 on C10 equatorial; C12 on C13 equatorial", "delta_e_kcal_per_mol": 1.88}

**CNc1c([C@H](O)[C@@H]2CC[C@H]3NC[C@H]3C2)ccc2ccc(CN)cc12**

{"conformer": "1", "shape": "C1-N2-C3-C4 -102°; C3-C4-C5-O6 26°; C4-C5-O6-H30 -37°; C4-C5-C7-C8 -173°; C19-C20-C21-N22 -51°", "delta_e_kcal_per_mol": 0.00}
{"conformer": "2", "shape": "C1-N2-C3-C4 -105°; C3-C4-C5-O6 46°; C4-C5-O6-H30 -57°; C4-C5-C7-C8 -57°; C19-C20-C21-N22 -161°", "delta_e_kcal_per_mol": 0.44}
{"conformer": "3", "shape": "C1-N2-C3-C4 -106°; C3-C4-C5-O6 48°; C4-C5-O6-H30 -58°; C4-C5-C7-C8 -52°; C19-C20-C21-N22 162°", "delta_e_kcal_per_mol": 0.85}
{"conformer": "4", "shape": "C1-N2-C3-C4 -106°; C3-C4-C5-O6 48°; C4-C5-O6-H30 -58°; C4-C5-C7-C8 -53°; C19-C20-C21-N22 -163°", "delta_e_kcal_per_mol": 0.86}
{"conformer": "5", "shape": "C1-N2-C3-C4 -102°; C3-C4-C5-O6 -146°; C4-C5-O6-H30 62°; C4-C5-C7-C8 -176°; C19-C20-C21-N22 -77°", "delta_e_kcal_per_mol": 2.19}